# Conformers, calculated (isolated molecules, atoms numbered as in the SMILES, hydrogens last, from a machine-learned potential, ±0.4 kJ/mol)

## COC[C@H]1C[C@H]1/C=C\N(C)C

conformer	shape	ΔE (kJ/mol)
1	C1-O2-C3-C4 179°; O2-C3-C4-C5 -156°; C5-C6-C7-C8 151°; C7-C8-N9-C10 0°	0.00
2	C1-O2-C3-C4 178°; O2-C3-C4-C5 87°; C5-C6-C7-C8 -176°; C7-C8-N9-C10 -58°	3.29
3	C1-O2-C3-C4 180°; O2-C3-C4-C5 88°; C5-C6-C7-C8 149°; C7-C8-N9-C10 160°	4.50
4	C1-O2-C3-C4 -179°; O2-C3-C4-C5 -153°; C5-C6-C7-C8 -77°; C7-C8-N9-C10 15°	4.82
5	C1-O2-C3-C4 71°; O2-C3-C4-C5 -173°; C5-C6-C7-C8 -44°; C7-C8-N9-C10 -51°	7.29

## COC[C@H]1C[C@@H]1/C=C/N(C)C

conformer	shape	ΔE (kJ/mol)
1	C1-O2-C3-C4 -178°; O2-C3-C4-C5 -152°; C5-C6-C7-C8 34°; C7-C8-N9-C10 8°	0.00
2	C1-O2-C3-C4 -179°; O2-C3-C4-C5 -154°; C5-C6-C7-C8 -110°; C7-C8-N9-C10 -8°	0.05
3	C1-O2-C3-C4 68°; O2-C3-C4-C5 -162°; C5-C6-C7-C8 -98°; C7-C8-N9-C10 9°	0.50
4	C1-O2-C3-C4 179°; O2-C3-C4-C5 -35°; C5-C6-C7-C8 24°; C7-C8-N9-C10 -144°	2.90
5	C1-O2-C3-C4 -179°; O2-C3-C4-C5 -35°; C5-C6-C7-C8 -42°; C7-C8-N9-C10 -144°	8.87